Effects of one substituent (calculated, gas phase, 298.15 K, machine-learned potential, ±0.02 eV)

Bond dissociation enthalpy

| substituent | molecule | product | bond dissociation enthalpy (eV) |
| --- | --- | --- | --- |
| bromo | CC(=O)OCC(Br)CO | CC(=O)O[CH]C(Br)CO + [H] | 4.201 |
| isopropyl | CC(=O)OCC(CO)C(C)C | CC(=O)O[CH]C(CO)C(C)C + [H] | 4.322 |
| 2-furyl | CC(=O)OCC(CO)c1ccco1 | CC(=O)O[CH]C(CO)c1ccco1 + [H] | 4.343 |
| H | CC(=O)OCCCO | CC(=O)O[CH]CCO + [H] | 4.367 |
| methyl | CC(=O)OCC(C)CO | CC(=O)O[CH]C(C)CO + [H] | 4.376 |
| cyano | CC(=O)OCC(C#N)CO | CC(=O)O[CH]C(C#N)CO + [H] | 4.412 |

| substituent | molecule | product | bond dissociation enthalpy (eV) |
| --- | --- | --- | --- |
| cyclopropyl | OOc1cccc(CC2CC2)c1 | OOc1[c]c(CC2CC2)ccc1 + [H] | 4.944 |
| methoxy | COCc1cccc(OO)c1 | COCc1[c]c(OO)ccc1 + [H] | 4.963 |
| carboxy | O=C(O)Cc1cccc(OO)c1 | O=C(O)Cc1[c]c(OO)ccc1 + [H] | 4.967 |
| H | Cc1cccc(OO)c1 | Cc1[c]c(OO)ccc1 + [H] | 4.972 |
| methoxycarbonyl | COC(=O)Cc1cccc(OO)c1 | COC(=O)Cc1[c]c(OO)ccc1 + [H] | 4.982 |
| bromo | OOc1cccc(CBr)c1 | OOc1[c]c(CBr)ccc1 + [H] | 4.983 |
| acetyl | CC(=O)Cc1cccc(OO)c1 | CC(=O)Cc1[c]c(OO)ccc1 + [H] | 4.988 |
| methylsulfonyl | CS(=O)(=O)Cc1cccc(OO)c1 | CS(=O)(=O)Cc1[c]c(OO)ccc1 + [H] | 5.006 |

Proton affinity

| substituent | molecule | product | proton affinity (eV) |
| --- | --- | --- | --- |
| trifluoromethyl | Oc1cnc(C(F)(F)F)cn1 | Oc1cnc(C(F)(F)F)c[nH+]1 | 8.595 |
| fluoro | Oc1cnc(F)cn1 | Oc1cnc(F)c[nH+]1 | 8.688 |
| acetyl | CC(=O)c1cnc(O)cn1 | CC(=O)c1c[nH+]c(O)cn1 | 8.869 |
| methoxycarbonyl | COC(=O)c1cnc(O)cn1 | COC(=O)c1c[nH+]c(O)cn1 | 8.913 |
| mercapto | Oc1cnc(S)cn1 | Oc1cnc(S)c[nH+]1 | 8.966 |
| vinyl | C=Cc1cnc(O)cn1 | C=Cc1c[nH+]c(O)cn1 | 9.096 |
| methoxy | COc1cnc(O)cn1 | COc1c[nH+]c(O)cn1 | 9.139 |
| hydroxymethyl | OCc1cnc(O)cn1 | OCc1c[nH+]c(O)cn1 | 9.166 |
| tert-butyl | CC(C)(C)c1cnc(O)cn1 | CC(C)(C)c1c[nH+]c(O)cn1 | 9.235 |
| amino | Nc1cnc(O)cn1 | Nc1c[nH+]c(O)cn1 | 9.262 |
| aminomethyl | NCc1cnc(O)cn1 | NCc1c[nH+]c(O)cn1 | 9.284 |
| dimethylamino | CN(C)c1cnc(O)cn1 | CN(C)c1c[nH+]c(O)cn1 | 9.465 |